Bond lengths and angles, calculated (gas phase, atoms numbered as in the SMILES, hydrogens last):

C=C/C=C(/O)C(=O)S:

bond   length (Å)
C1=C2  1.342
C2-C3  1.444
C3=C4  1.351
C4-O5  1.355
C4-C6  1.487
C6=O7  1.217
C6-S8  1.767

angle     value (degrees)
C1-C2-C3  121.5
C2-C3-C4  130.4
C3-C4-O5  118.2
C3-C4-C6  130.5
O5-C4-C6  111.3
C4-C6-O7  118.2
C4-C6-S8  120.8
O7-C6-S8  120.9

C=C/C=C(\O)C(=O)S:

bond   length (Å)
C1=C2  1.340
C2-C3  1.445
C3=C4  1.346
C4-O5  1.350
C4-C6  1.479
C6=O7  1.214
C6-S8  1.772

angle     value (degrees)
C1-C2-C3  122.8
C2-C3-C4  123.6
C3-C4-O5  122.3
C3-C4-C6  124.4
O5-C4-C6  113.3
C4-C6-O7  119.5
C4-C6-S8  117.6
O7-C6-S8  122.8

Cc1ccc(C2=CC(=O)OC2=O)cc1:

bond     length (Å)
C1-C2    1.501
C2:C3    1.397
C3:C4    1.385
C4:C5    1.400
C5-C6    1.459
C6=C7    1.343
C7-C8    1.471
C8=O9    1.191
C8-O10   1.389
O10-C11  1.377
C11=O12  1.191
C5:C13   1.398
C13:C14  1.388
C14:C2   1.394
C11-C6   1.502

angle      value (degrees)
C1-C2-C3   120.8
C1-C2-C14  120.9
C3-C2-C14  118.2
C2-C3-C4   120.9
C3-C4-C5   120.6
C4-C5-C6   119.6
C4-C5-C13  118.7
C6-C5-C13  121.7
C5-C6-C7   129.4
C5-C6-C11  124.3
C7-C6-C11  106.3
C6-C7-C8   109.1
C7-C8-O9   130.2
C7-C8-O10  107.8

FC(F)(F)CNCc1ccccc1:

bond     length (Å)
F1-C2    1.338
C2-F3    1.340
C2-F4    1.341
C2-C5    1.516
C5-N6    1.442
N6-C7    1.464
C7-C8    1.506
C8:C9    1.396
C9:C10   1.388
C10:C11  1.393
C11:C12  1.389
C12:C13  1.393
C13:C8   1.391

angle       value (degrees)
F1-C2-F3    107.1
F1-C2-F4    107.4
F1-C2-C5    110.8
F3-C2-F4    106.9
F3-C2-C5    112.9
F4-C2-C5    111.5
C2-C5-N6    116.0
C5-N6-C7    116.5
N6-C7-C8    110.9
C7-C8-C9    120.0
C7-C8-C13   120.9
C9-C8-C13   119.1
C8-C9-C10   120.5
C9-C10-C11  120.1

CN(C)CNS(=O)(=O)c1cccc(N(C)C)c1:

bond     length (Å)
C1-N2    1.452
N2-C3    1.455
N2-C4    1.435
C4-N5    1.476
N5-S6    1.629
S6=O7    1.428
S6=O8    1.426
S6-C9    1.766
C9:C10   1.391
C10:C11  1.388
C11:C12  1.389
C12:C13  1.406
C13-N14  1.383
N14-C15  1.449
N14-C16  1.448
C13:C17  1.406
C17:C9   1.387

angle       value (degrees)
C1-N2-C3    111.1
C1-N2-C4    112.2
C3-N2-C4    112.3
N2-C4-N5    114.5
C4-N5-S6    121.0
N5-S6-O7    106.6
N5-S6-O8    105.9
N5-S6-C9    105.9
O7-S6-O8    122.2
O7-S6-C9    107.4
O8-S6-C9    107.8
S6-C9-C10   119.0
S6-C9-C17   118.6
C10-C9-C17  122.3

CCCO[C@@H]1CC[C@@H](NO)Nc2nnoc21:

bond     length (Å)
C1-C2    1.521
C2-C3    1.512
C3-O4    1.421
O4-C5    1.416
C5-C6    1.520
C6-C7    1.531
C7-C8    1.527
C8-N9    1.459
N9-O10   1.439
C8-N11   1.459
N11-C12  1.383
C12:N13  1.375
N13:N14  1.263
N14:O15  1.401
O15:C16  1.351
C16-C5   1.492
C16:C12  1.360

angle        value (degrees)
C1-C2-C3     112.8
C2-C3-O4     108.2
C3-O4-C5     113.7
O4-C5-C6     106.6
O4-C5-C16    111.7
C6-C5-C16    111.6
C5-C6-C7     114.8
C6-C7-C8     117.7
C7-C8-N9     109.2
C7-C8-N11    113.6
N9-C8-N11    114.5
C8-N9-O10    106.5
C8-N11-C12   117.3
N11-C12-N13  121.5